Calculated effects of one substituent (gas phase, 298.15 K, from a machine-learned potential, ±2 kJ/mol)

Bond dissociation enthalpy

| substituent | molecule | product | bond dissociation enthalpy (kJ/mol) |
| --- | --- | --- | --- |
| trifluoromethyl | NC(=O)c1cccc(CCC(F)(F)F)c1 | NC(=O)c1cccc(C[CH]C(F)(F)F)c1 + [H] | 429 |
| methylthio | CSCCc1cccc(C(N)=O)c1 | CS[CH]Cc1cccc(C(N)=O)c1 + [H] | 390 |
| cyano | N#CCCc1cccc(C(N)=O)c1 | N#C[CH]Cc1cccc(C(N)=O)c1 + [H] | 393 |
| fluoro | NC(=O)c1cccc(CCF)c1 | NC(=O)c1cccc(C[CH]F)c1 + [H] | 419 |
| isopropyl | CC(C)CCc1cccc(C(N)=O)c1 | CC(C)[CH]Cc1cccc(C(N)=O)c1 + [H] | 416 |
| formyl | NC(=O)c1cccc(CCC=O)c1 | NC(=O)c1cccc(C[CH]C=O)c1 + [H] | 382 |
| methoxy | COCCc1cccc(C(N)=O)c1 | CO[CH]Cc1cccc(C(N)=O)c1 + [H] | 399 |
| benzyl | NC(=O)c1cccc(CCCc2ccccc2)c1 | NC(=O)c1cccc(C[CH]Cc2ccccc2)c1 + [H] | 411 |

Hydrogenation of the C=N bond with [H][H]

| substituent | molecule | product | reaction enthalpy (kJ/mol) |
| --- | --- | --- | --- |
| hydroxy | C#CCC(=N)O | C#CCC(N)O | -59 |
| 4-methylphenyl | C#CCC(=N)c1ccc(C)cc1 | C#CCC(N)c1ccc(C)cc1 | -84 |
| bromo | C#CCC(=N)Br | C#CCC(N)Br | -107 |
| 4-cyanophenyl | C#CCC(=N)c1ccc(C#N)cc1 | C#CCC(N)c1ccc(C#N)cc1 | -88 |
| methoxy | C#CCC(=N)OC | C#CCC(N)OC | -53 |
| H | C#CCC=N | C#CCCN | -99 |
| mercapto | C#CCC(=N)S | C#CCC(N)S | -88 |

Proton affinity

| substituent | molecule | product | proton affinity (kJ/mol) |
| --- | --- | --- | --- |
| 2-furyl | COC(=O)c1cc(-c2ccco2)no1 | COC(=O)c1cc(-c2ccco2)[nH+]o1 | 881 |
| acetoxy | COC(=O)c1cc(OC(C)=O)no1 | COC(=O)c1cc(OC(C)=O)[nH+]o1 | 874 |
| amino | COC(=O)c1cc(N)no1 | COC(=O)c1cc(N)[nH+]o1 | 884 |
| benzyl | COC(=O)c1cc(Cc2ccccc2)no1 | COC(=O)c1cc(Cc2ccccc2)[nH+]o1 | 886 |
| hydroxymethyl | COC(=O)c1cc(CO)no1 | COC(=O)c1cc(CO)[nH+]o1 | 874 |
| aminomethyl | COC(=O)c1cc(CN)no1 | COC(=O)c1cc(CN)[nH+]o1 | 890 |
| acetamido | COC(=O)c1cc(NC(C)=O)no1 | COC(=O)c1cc(NC(C)=O)[nH+]o1 | 895 |
| chloro | COC(=O)c1cc(Cl)no1 | COC(=O)c1cc(Cl)[nH+]o1 | 825 |